Reaction thermochemistry (computed, isolated molecules, 298.15 K, ±3 kJ/mol)

| reaction | type | ΔH (kJ/mol) |
| --- | --- | --- |
| methylamine (CN) + COc1ccc(-c2ccc(C)cc2)cc1 → COc1ccc(-c2ccc(CN)cc2)cc1 + methane (C) | reverse of the exchange of groups with methane | -17 |
| COc1ccc(-c2ccc(CN)cc2[N+](=O)[O-])cc1 + water (O) → COc1ccc(-c2ccc(CN)cc2)cc1 + nitric acid (O[N+](=O)[O-]) | reverse of the nitration of the aromatic ring with nitric acid | 112 |
| NCc1ccc(-c2ccc(OCCl)cc2)cc1 + hydrogen chloride (Cl) → COc1ccc(-c2ccc(CN)cc2)cc1 + chlorine (ClCl) | reverse of the chlorination of a saturated carbon | 126 |
| COc1ccc(-c2ccc(CN)c(Cl)c2)cc1 + hydrogen chloride (Cl) → COc1ccc(-c2ccc(CN)cc2)cc1 + chlorine (ClCl) | reverse of the chlorination of the aromatic ring | 128 |
| COc1ccc(-c2ccc([SiH3])cc2Cl)cc1 + hydrogen chloride (Cl) → COc1ccc(-c2ccc([SiH3])cc2)cc1 + chlorine (ClCl) | reverse of the chlorination of the aromatic ring | 116 |
| COc1ccc(-c2ccc([SiH3])c(Cl)c2)cc1 + hydrogen chloride (Cl) → COc1ccc(-c2ccc([SiH3])cc2)cc1 + chlorine (ClCl) | reverse of the chlorination of the aromatic ring | 129 |
| COc1ccc(-c2ccc([SiH3])cc2)cc1[N+](=O)[O-] + water (O) → COc1ccc(-c2ccc([SiH3])cc2)cc1 + nitric acid (O[N+](=O)[O-]) | reverse of the nitration of the aromatic ring with nitric acid | 104 |
| [SiH3]c1ccc(-c2ccc(OCCl)cc2)cc1 + hydrogen chloride (Cl) → COc1ccc(-c2ccc([SiH3])cc2)cc1 + chlorine (ClCl) | reverse of the chlorination of a saturated carbon | 126 |
| COc1ccc(-c2ccco2)cc1Cl + hydrogen chloride (Cl) → 2-(4-methoxyphenyl)furan (COc1ccc(-c2ccco2)cc1) + chlorine (ClCl) | reverse of the chlorination of the aromatic ring | 115 |
| COc1ccc(-c2ccco2)cc1[N+](=O)[O-] + water (O) → 2-(4-methoxyphenyl)furan (COc1ccc(-c2ccco2)cc1) + nitric acid (O[N+](=O)[O-]) | reverse of the nitration of the aromatic ring with nitric acid | 104 |
| COc1ccc(-c2ccc([N+](=O)[O-])o2)cc1 + water (O) → 2-(4-methoxyphenyl)furan (COc1ccc(-c2ccco2)cc1) + nitric acid (O[N+](=O)[O-]) | reverse of the nitration of the aromatic ring with nitric acid | 112 |
| COc1ccc(-c2ccco2)c(Cl)c1 + hydrogen chloride (Cl) → 2-(4-methoxyphenyl)furan (COc1ccc(-c2ccco2)cc1) + chlorine (ClCl) | reverse of the chlorination of the aromatic ring | 115 |
| COc1ccc(-c2cccs2)c(Cl)c1 + hydrogen chloride (Cl) → 2-(4-methoxyphenyl)thiophene (COc1ccc(-c2cccs2)cc1) + chlorine (ClCl) | reverse of the chlorination of the aromatic ring | 115 |
| COc1ccc(-c2cc(Cl)cs2)cc1 + hydrogen chloride (Cl) → 2-(4-methoxyphenyl)thiophene (COc1ccc(-c2cccs2)cc1) + chlorine (ClCl) | reverse of the chlorination of the aromatic ring | 117 |
| COc1ccc(-c2cccs2)c([N+](=O)[O-])c1 + water (O) → 2-(4-methoxyphenyl)thiophene (COc1ccc(-c2cccs2)cc1) + nitric acid (O[N+](=O)[O-]) | reverse of the nitration of the aromatic ring with nitric acid | 106 |
| ClCOc1ccc(-c2cccs2)cc1 + hydrogen chloride (Cl) → 2-(4-methoxyphenyl)thiophene (COc1ccc(-c2cccs2)cc1) + chlorine (ClCl) | reverse of the chlorination of a saturated carbon | 126 |
| COc1ccc(B(O)O)cc1Cl + hydrogen chloride (Cl) → COc1ccc(B(O)O)cc1 + chlorine (ClCl) | reverse of the chlorination of the aromatic ring | 116 |
| COc1ccc(B(O)O)c([N+](=O)[O-])c1 + water (O) → COc1ccc(B(O)O)cc1 + nitric acid (O[N+](=O)[O-]) | reverse of the nitration of the aromatic ring with nitric acid | 123 |
| OB(O)c1ccc(OCCl)cc1 + hydrogen chloride (Cl) → COc1ccc(B(O)O)cc1 + chlorine (ClCl) | reverse of the chlorination of a saturated carbon | 125 |
| COc1ccc(B(O)O)cc1[N+](=O)[O-] + water (O) → COc1ccc(B(O)O)cc1 + nitric acid (O[N+](=O)[O-]) | reverse of the nitration of the aromatic ring with nitric acid | 105 |
| CC(C)(C)c1ccc(OCCl)cc1 + hydrogen chloride (Cl) → COc1ccc(C(C)(C)C)cc1 + chlorine (ClCl) | reverse of the chlorination of a saturated carbon | 127 |
| COc1ccc(C(C)(C)C)c(Cl)c1 + hydrogen chloride (Cl) → COc1ccc(C(C)(C)C)cc1 + chlorine (ClCl) | reverse of the chlorination of the aromatic ring | 111 |
| COc1ccc(C(C)(C)C)c([N+](=O)[O-])c1 + water (O) → COc1ccc(C(C)(C)C)cc1 + nitric acid (O[N+](=O)[O-]) | reverse of the nitration of the aromatic ring with nitric acid | 102 |
| COc1ccc(C(C)(C)CCl)cc1 + hydrogen chloride (Cl) → COc1ccc(C(C)(C)C)cc1 + chlorine (ClCl) | reverse of the chlorination of a saturated carbon | 121 |